Calculated isomers (isolated molecules, 298.15 K)

C10H10N2O4 (±3 kJ/mol)

isomer: enthalpy above the lowest of these (kJ/mol)
- COc1ccc(C[C@@](O)(C#N)[N+](=O)[O-])cc1: 134.3
- Nc1ccc([C@@H](O)/C=C/C(=O)[N+](=O)[O-])cc1: 116.3
- CO[C@@](O)(C#N)Cc1ccc([N+](=O)[O-])cc1: 111.5
- N#C[C@@](O)(CCO)c1ccc([N+](=O)[O-])cc1: 90.3
- Nc1ccc(COC(=O)/C=C/[N+](=O)[O-])cc1: 79.3
- NC(=O)/C=C\[C@@H](O)c1ccc([N+](=O)[O-])cc1: 45.0
- N#CCCC(O)(O)c1ccc([N+](=O)[O-])cc1: 39.0
- CC(=O)NCC(=O)c1ccc([N+](=O)[O-])cc1: 0.0

C9H8N2O2 (±1 kJ/mol)

- N=C/C=C\c1ccc([N+](=O)[O-])cc1: 13.5
- N=C/C=C/c1ccc([N+](=O)[O-])cc1: 0.0